Isomers, calculated (gas phase, 298.15 K)

C9H16O (±0.8 kJ/mol)

isomer: ΔH relative to the lowest isomer listed (kJ/mol)
- CC[C@H]1CO[C@@H](C2CC2)C1: 0
- CC[C@H]1CO[C@H](C2CC2)C1: 1

C3H6O3S2 (±0.8 kJ/mol)

- CS(=O)(=O)[C@H]1O[C@@H]1S: 0
- CS(=O)(=O)[C@H]1O[C@H]1S: 8

C7H11NO5S (±3 kJ/mol)

- CS(=O)(=O)[C@H]1CCN(C(=O)O)C(=O)C1: 0
- CS(=O)(=O)N1CC[C@H](C(=O)O)CC1=O: 34
- CC(=O)O[C@H]1CC(=O)N(S(C)(=O)=O)C1: 56
- COC[C@H]1C(=O)NC(=O)[C@@H]1S(C)(=O)=O: 82
- CS(=O)(=O)[C@H]1C[C@H]([N+](=O)[O-])CCC1=O: 363
- CS(=O)(=O)[C@H]1CCC(=O)[C@H]([N+](=O)[O-])C1: 375

C16H24F2O3S (±1.3 kJ/mol)

- O=C(O[C@H]1SCOC[C@@H]1C(F)F)[C@H]1CC[C@@H]2CCCCC[C@@H]21: 0
- O=C(O[C@H]1SCOC[C@H]1C(F)F)[C@H]1CC[C@H]2CCCCC[C@@H]21: 3
- O=C(O[C@H]1SCOC[C@H]1C(F)F)[C@@H]1CC[C@H]2CCCCC[C@@H]21: 7
- O=C(O[C@H]1SCOC[C@H]1C(F)F)[C@H]1CC[C@@H]2CCCCC[C@@H]21: 15

C6H9FO (±0.8 kJ/mol)

- C=C(/C=C/CO)CF: 0
- C=C(/C=C\CO)CF: 15

C6H10O2 (±1.5 kJ/mol)

- carboxycyclopentane (O=C(O)C1CCCC1): 0
- CC/C(O)=C/C(C)=O: 51
- CC/C=C\OC(C)=O: 87
- CC/C=C/C(=O)CO: 126
- C=CC1OCCCO1: 181
- C=C(CCO)[C@H]1CO1: 254
- C=CO[C@H](C=C)OC: 257
- C#CCC(CO)CO: 259
- CO/C(C)=C/[C@H]1CO1: 276
- C=CCO/C=C/OC: 297
- C=C(COC)[C@H]1CO1: 301
- C#CCCOCOC: 318

C8H13ClN2O2 (±1 kJ/mol)

- O=C(O)[C@H]1C[C@H](Cl)[C@@H]2CNCN[C@@H]21: 0
- O=C(O)[C@H]1C[C@H](Cl)[C@H]2CNCN[C@@H]21: 3
- O=C(O)[C@H]1C[C@H](Cl)[C@@H]2CNCN[C@H]21: 3
- O=C(O)[C@H]1C[C@@H](Cl)[C@H]2CNCN[C@@H]21: 4

C7H10ClNO2 (±0.9 kJ/mol)

- C=CO[C@H](/C=C\C(N)=O)CCl: 0
- C=CO[C@H](/C=C/C(N)=O)CCl: 0